Geometry, calculated (gas phase, Å, at the energy minimum)

N#Cc1cc(/C=N\O)cc2cccc(/C=N/O)c12, C13H9N3O2:

Rotational constants (GHz): 0.830, 0.253, 0.195

27
C13H9N3O2
C 0.1059 0.1306 0.4789
C -1.8564 -0.0245 -3.3792
C -1.1407 2.3086 0.7576
O 0.9895 2.4166 4.5056
N 1.4515 1.5536 3.5117
H 2.1449 -0.8331 3.0177
H 1.5331 -2.7235 -0.7749
C 1.6709 -0.8535 2.0474
N -1.8856 -0.8359 -4.3707
O -1.0762 -1.9571 -4.1918
C 0.3927 -0.9319 -0.4241
H -0.5266 1.4957 2.9852
H -1.2257 -2.4428 -5.0064
H 1.8009 2.6925 4.9377
C -1.4007 1.0271 -1.2264
H -2.4958 0.8343 -3.5457
C -1.1406 -0.0535 -2.1008
C 0.7588 0.1394 1.7500
C -0.2386 -1.0116 -1.6878
C -0.8063 1.1290 0.0114
H 2.6916 -2.6415 1.4106
H 0.0063 -1.8417 -2.3281
N -1.4567 3.2846 1.2962
H -2.0817 1.8084 -1.5365
C 0.4794 1.1420 2.7920
C 1.9724 -1.8826 1.1393
C 1.3334 -1.9290 -0.0690

N#Cc1cc(/C=N/O)ccn1, C7H5N3O:

Rotational constants (GHz): 2.065, 0.652, 0.496

16
C7H5N3O
H 0.8320 -0.5285 1.4655
C -0.3461 0.3317 -0.1278
C -0.5866 0.2639 -1.4955
C -1.0809 1.2923 0.6955
H -1.3922 2.2811 3.4677
C 2.2352 -2.3241 0.0863
H -1.3142 0.9142 -1.9610
O -1.6499 2.3262 2.5437
C 0.1208 -0.6555 -2.2657
C 0.6048 -0.5375 0.4105
N 3.0192 -3.0361 0.5521
H -1.8157 1.9425 0.2288
N 1.0285 -1.4910 -1.7700
H -0.0509 -0.7222 -3.3315
C 1.2493 -1.4150 -0.4492
N -0.8534 1.3579 1.9504

N#Cc1cc(/C=N\O)ccn1, C7H5N3O:

Rotational constants (GHz): 1.785, 0.821, 0.563

16
C7H5N3O
N -1.2003 -1.1969 1.6986
C -0.8974 -1.4523 0.4216
H -1.0069 0.1647 3.2201
N 1.4885 1.6803 -1.8134
C 0.2828 0.6052 0.1104
C -0.7606 -0.0381 2.1866
C -1.3780 -2.7062 -0.1104
C 1.0563 1.6247 -0.6085
N -1.7480 -3.6996 -0.5738
O 1.1618 0.5642 -2.5720
H 1.3237 2.5057 -0.0384
H 0.2946 1.8034 1.9017
C -0.1701 -0.6088 -0.4137
H 0.0268 -0.8968 -1.4304
C -0.0293 0.8790 1.4441
H 1.5560 0.7717 -3.4226

N#Cc1cc(CC(F)(F)F)ccc1/C(S)=C(/C=O)c1ccsn1, C15H9F3N2OS2:

Rotational constants (GHz): 0.361, 0.151, 0.126

32
C15H9F3N2OS2
H -2.9811 -1.6794 0.9597
C -0.4896 1.0823 -0.0396
C 2.4336 -0.1433 0.3570
N 1.1326 2.9735 -0.7577
S 0.3105 1.3423 3.5702
H 3.8904 1.3005 -0.4944
F -2.8217 -2.7664 -1.8761
H 1.5499 1.4866 4.0843
C -0.2991 0.3828 1.1599
C 0.8450 0.6936 2.0536
F -2.1942 -1.2187 -3.2370
C -3.5962 -0.5780 -1.4494
H -3.9354 0.2903 -2.0115
H -4.4433 -0.9771 -0.8945
S 2.3404 -1.7467 -1.4629
H 3.9824 -0.3190 -2.5952
C -1.5639 0.7773 -0.8750
C 3.3099 0.8694 2.4495
F -4.2326 -1.9172 -3.2662
C 2.1341 0.4959 1.6561
C -2.4641 -0.2223 -0.5274
H 4.2710 0.6799 1.9472
H -1.0877 -1.1333 2.4419
C 3.3528 0.3716 -0.5988
H -1.6861 1.3278 -1.7976
C 0.4124 2.1281 -0.4284
N 1.8321 -1.2762 0.0228
C -2.2862 -0.9002 0.6770
C -1.2230 -0.5949 1.5148
C 3.4030 -0.4434 -1.6956
O 3.3080 1.3415 3.5749
C -3.2037 -1.6274 -2.4618

N#Cc1cc(CCC[C@@H]2CC[C@H]3[C@@H]4OCCC[C@H]4[C@@H]23)c[nH]1, C18H24N2O:

Rotational constants (GHz): 0.668, 0.135, 0.125

45
C18H24N2O
C -3.2420 -0.1162 0.9037
C 1.7401 0.2119 1.1810
C 3.5340 5.5089 0.3781
O -2.6806 -3.0704 -1.2229
H 0.2522 -3.7777 -2.7822
H -2.1948 -4.2020 -2.8283
H 0.4175 -1.6236 -1.5413
H -4.1093 -0.0894 1.5610
C -1.0448 -1.2956 1.1923
C -2.1307 0.8316 1.3858
C 1.4465 2.9983 -1.0774
C 2.1356 0.6763 -0.2252
C 0.2862 -2.5491 -0.9744
H -1.9727 -1.1590 -1.1711
C -0.8092 0.1966 0.9294
H -0.3189 -4.5852 -1.3293
H -2.1311 0.8673 2.4793
H 0.6238 2.7657 -1.7309
H -0.7009 0.3670 -0.1475
N 4.0401 6.5047 0.6891
H -2.2500 1.8550 1.0286
C 2.9054 4.2998 -0.0097
H 0.2827 0.5478 2.7238
C -1.7821 -3.3448 -2.3011
H -3.0514 -2.2662 1.4587
H -3.5836 0.1648 -0.0941
H 3.0860 0.2125 -0.4966
C -2.0904 -2.0232 -0.4982
C 0.4009 0.7647 1.6580
C -2.5710 -1.4934 0.8620
C -0.3352 -3.6381 -1.8727
H -1.7874 -2.4856 -2.9848
H 1.4040 0.3272 -0.9549
C 3.1779 2.9955 0.3483
H 1.4421 5.1035 -1.3013
H 3.9604 2.6898 1.0219
H -0.7257 -1.5525 2.2036
H -0.8851 -3.3302 0.6156
C -0.7510 -2.3684 0.1106
C 2.2519 2.1644 -0.3318
H 1.2681 -2.8631 -0.6165
H 1.7161 -0.8808 1.1998
N 1.8460 4.2878 -0.8803
H 2.5218 0.5194 1.8795
H 0.4086 1.8540 1.5621